Enthalpies of isomers, calculated (gas phase, 298.15 K)

C9H9NO2 (±2 kJ/mol):

isomer,relative enthalpy (kJ/mol)
NC(=O)[C@H]1C=C(c2ccco2)C1,0
NC(=O)C1=C[C@H](c2ccco2)C1,16
O=CN1C[C@H]1Oc1ccccc1,20
O=[N+]([O-])c1ccc(C2CC2)cc1 ((4-nitrophenyl)cyclopropane),194
C1=C[C@H](c2ccncc2)OOC1,214

C11H11F3O (±1 kJ/mol):

isomer,relative enthalpy (kJ/mol)
C/C(=C\c1ccc(C(F)(F)F)cc1)CO,0
C/C(=C/c1ccc(C(F)(F)F)cc1)CO,2

C9H18N2O (±0.9 kJ/mol):

isomer,relative enthalpy (kJ/mol)
CN(C)[C@H]1CCC[C@H](C(N)=O)C1,0
CN(C)[C@H]1CCC[C@@H](C(N)=O)C1,1